## Proton affinities of CC(=O)c1ncc(C)o1 (computed, gas phase, 298.15 K, machine-learned potential, ±2 kJ/mol)

ion formed: atom | proton affinity (kJ/mol)
CC(=O)c1[nH+]cc(C)o1: N | 898.2